**Calculated conformers (gas phase, atoms numbered as in the SMILES, hydrogens last, machine-learned potential, ±0.1 kcal/mol)**

C=C[C@@H]1CC[C@H](C2CC2)C1:

conformer: shape, relative energy (kcal/mol)
1: C1-C2-C3-C4 -121°; C5-C6-C7-C8 155°, 0.00
2: C1-C2-C3-C4 -123°; C5-C6-C7-C8 33°, 0.87
3: C1-C2-C3-C4 123°; C5-C6-C7-C8 86°, 0.87
4: C1-C2-C3-C4 121°; C5-C6-C7-C8 87°, 1.42
5: C1-C2-C3-C4 -123°; C5-C6-C7-C8 84°, 1.51

C=C[C@@H]1CC[C@H](CC#N)C1:

1: C1-C2-C3-C4 -122°; C5-C6-C7-C8 -60°, 0.00
2: C1-C2-C3-C4 -122°; C5-C6-C7-C8 179°, 0.39
3: C1-C2-C3-C4 -122°; C5-C6-C7-C8 62°, 0.44
4: C1-C2-C3-C4 121°; C5-C6-C7-C8 -60°, 0.82
5: C1-C2-C3-C4 -5°; C5-C6-C7-C8 -58°, 0.88

C=C[C@@H]1CC[C@@H](CCO)C1:

1: C1-C2-C3-C4 -119°; C5-C6-C7-C8 180°; C6-C7-C8-O9 61°; C7-C8-O9-H24 180°, 0.00
2: C1-C2-C3-C4 -121°; C5-C6-C7-C8 -174°; C6-C7-C8-O9 -179°; C7-C8-O9-H24 179°, 0.25
3: C1-C2-C3-C4 -118°; C5-C6-C7-C8 -174°; C6-C7-C8-O9 177°; C7-C8-O9-H24 61°, 0.35
4: C1-C2-C3-C4 -119°; C5-C6-C7-C8 -179°; C6-C7-C8-O9 -180°; C7-C8-O9-H24 -60°, 0.41
5: C1-C2-C3-C4 -119°; C5-C6-C7-C8 -64°; C6-C7-C8-O9 180°; C7-C8-O9-H24 59°, 0.45

C=C[C@@H]1CC[C@@H](NC(C)=O)C1:

1: C1-C2-C3-C4 -122°; C5-C6-N7-C8 -167°; C6-N7-C8-C9 -179°, 0.00
2: C1-C2-C3-C4 -121°; C5-C6-N7-C8 -168°; C6-N7-C8-C9 -179°, 0.00
3: C1-C2-C3-C4 -123°; C5-C6-N7-C8 -169°; C6-N7-C8-C9 179°, 0.10
4: C1-C2-C3-C4 -122°; C5-C6-N7-C8 66°; C6-N7-C8-C9 178°, 0.11
5: C1-C2-C3-C4 -3°; C5-C6-N7-C8 64°; C6-N7-C8-C9 -178°, 0.70

C=C[C@@H]1CC[C@@H](S)C1:

1: C1-C2-C3-C4 -119°; C5-C6-S7-H18 -64°, 0.00
2: C1-C2-C3-C4 -120°; C5-C6-S7-H18 62°, 0.09
3: C1-C2-C3-C4 126°; C5-C6-S7-H18 171°, 0.62
4: C1-C2-C3-C4 -4°; C5-C6-S7-H18 -58°, 0.79
5: C1-C2-C3-C4 -4°; C5-C6-S7-H18 59°, 0.92

C=C[C@@H]1CC[C@H](S)C1:

1: C1-C2-C3-C4 -122°; C5-C6-S7-H18 177°, 0.00
2: C1-C2-C3-C4 -121°; C5-C6-S7-H18 63°, 0.18
3: C1-C2-C3-C4 123°; C5-C6-S7-H18 178°, 0.72
4: C1-C2-C3-C4 -5°; C5-C6-S7-H18 176°, 0.86
5: C1-C2-C3-C4 123°; C5-C6-S7-H18 62°, 0.95